**Calculated enthalpies of isomers (gas phase, 298.15 K)**

C11H12O5 (±0.7 kcal/mol):

| isomer | relative enthalpy (kcal/mol) |
| --- | --- |
| COC(=O)C[C@@H](Oc1ccccc1)C(=O)O | 3.4 |
| COC(=O)c1cc(O)c(C(C)=O)cc1CO | 0.0 |

C15H23N3O2S2 (±0.3 kcal/mol):

| isomer | relative enthalpy (kcal/mol) |
| --- | --- |
| C[C@@H](c1cccc(S(N)(=O)=O)c1)[C@@]12CCCN[C@@H]1CNCS2 | 0.0 |
| C[C@@H](c1cccc(S(N)(=O)=O)c1)[C@]12CCCN[C@@H]1CNCS2 | 5.1 |
| C[C@@H](c1cccc(S(N)(=O)=O)c1)[C@@]12CCCN[C@H]1CNCS2 | 4.1 |
| C[C@@H](c1cccc(S(N)(=O)=O)c1)[C@]12CCCN[C@H]1CNCS2 | 1.8 |